# Isomers of C8H10F2O2, computed (gas phase, 298.15 K, machine-learned potential, ±0.01 eV)

| isomer | enthalpy above the lowest of these (eV) |
| --- | --- |
| C=C(C)CC(=O)/C=C(\O)C(F)F | 0.000 |
| C=C(C)CC(=O)/C=C(/O)C(F)F | 0.362 |